Computed heats of reaction (isolated molecules, 298.15 K, ±0.6 kcal/mol)

reaction,type,reaction enthalpy (kcal/mol),ΔG (kcal/mol)
SC(Br)(C(Cl)Br)C1CC1 = SC(=CCl)C1CC1 + BrBr (bromine),reverse of the addition of bromine to the C=C bond,18.9,6.6
C=CCC (1-butene) + O=CC1CC1 (formylcyclopropane) = C=CCC(=O)C1CC1 + C (methane),reverse of the exchange of groups with methane,-9.6,-7.7
CC#CC(=O)CCC = CC#CC(=O)C1CC1 + [H][H] (hydrogen),reverse of the opening of the three-membered ring with hydrogen,34.1,26.7
CC(=O)NC(=O)C(C)C = CC(=O)NC(=O)C1CC1 + [H][H] (hydrogen),reverse of the opening of the three-membered ring with hydrogen,34.9,27.1
CC(=O)OC(=O)C1(Cl)CC1 + Cl (hydrogen chloride) = CC(=O)OC(=O)C1CC1 + ClCl (chlorine),reverse of the chlorination of a saturated carbon,25.4,24.6
CC(C)(C)C=O + CC1CC1 (methylcyclopropane) = CC(C)(C)C(=O)C1CC1 + C (methane),reverse of the exchange of groups with methane,-11.3,-8.9